# Computed proton affinities of O=[N+]([O-])c1cncnc1 (isolated molecules, 298.15 K, machine-learned potential, ±0.02 eV)

{"ion_formed": "O=[N+]([O-])c1cnc[nH+]c1", "atom": "N", "proton_affinity_ev": 8.591}